Geometry of CC(=O)Sc1c[nH]c(Br)n1, C5H5BrN2OS, computed (isolated molecules, Å, at the energy minimum):

Rotational constants (GHz): 3.653, 0.298, 0.276

15
CC(=O)Sc1c[nH]c(Br)n1 C5H5BrN2OS
O -0.353 1.661 1.049
H 0.456 1.403 3.600
C -0.537 -1.749 -2.395
H -1.331 0.991 -0.896
H 1.871 0.439 3.118
C 0.046 -0.748 -0.621
H 1.760 2.159 2.685
N -1.270 -0.613 -2.343
Br -0.721 -2.952 -3.799
C 0.475 0.929 1.535
N 0.271 -1.878 -1.383
S 0.991 -0.614 0.844
H -1.949 -0.319 -3.022
C 1.197 1.238 2.821
C -0.906 0.054 -1.194